Reaction energies (computed, isolated molecules, 298.15 K, from a machine-learned potential, ±2 kJ/mol):

reaction: type | reaction enthalpy (kJ/mol) | Gibbs energy of reaction (kJ/mol)
CNC(=O)CN1CC1 + water (O) -> O=C(O)CN1CC1 + methylamine (CN): reverse of the condensation of the acid with methylamine | 38.9 | 37.8
O=C(O)CN1CC1Cl + hydrogen chloride (Cl) -> O=C(O)CN1CC1 + chlorine (ClCl): reverse of the chlorination of a saturated carbon | 118.1 | 117.0
COC(=O)CN1CC1 + water (O) -> O=C(O)CN1CC1 + methanol (CO): reverse of the esterification with methanol | 16.6 | 12.5
CN1CC1 + carbon dioxide (O=C=O) -> O=C(O)CN1CC1: reverse of the loss of carbon dioxide | 28.5 | 72.8
C=CCCNCN(C)C -> C=CCC=NCN(C)C + hydrogen ([H][H]): reverse of the hydrogenation of the C=N bond | 90.1 | 52.4
CCCC=NCN(C)C -> C=CCC=NCN(C)C + hydrogen ([H][H]): reverse of the hydrogenation of the C=C bond | 128.0 | 91.1
1-butene (C=CCC) + C=NCN(C)C -> C=CCC=NCN(C)C + methane (C): reverse of the exchange of groups with methane | -34.0 | -25.7
C=CCC=NC(Cl)N(C)C + hydrogen chloride (Cl) -> C=CCC=NCN(C)C + chlorine (ClCl): reverse of the chlorination of a saturated carbon | 148.0 | 145.1
CC(O)CCl + dimethyl ether (COC) -> COCC(O)CCl + methane (C): reverse of the exchange of groups with methane | -21.6 | -15.0
COC=CCCl + water (O) -> COCC(O)CCl: reverse of the loss of water | -35.7 | 11.2
COCC(O)(Cl)CCl + hydrogen chloride (Cl) -> COCC(O)CCl + chlorine (ClCl): reverse of the chlorination of a saturated carbon | 134.4 | 131.3
COCC(=O)CCl + hydrogen ([H][H]) -> COCC(O)CCl: reverse of the loss of hydrogen from the alcohol | -86.8 | -47.9
NCc1cnnc(Cl)c1 + hydrogen chloride (Cl) -> NCc1ccnnc1 + chlorine (ClCl): reverse of the chlorination of the aromatic ring | 123.4 | 121.4
NCc1cnncc1[N+](=O)[O-] + water (O) -> NCc1ccnnc1 + nitric acid (O[N+](=O)[O-]): reverse of the nitration of the aromatic ring with nitric acid | 103.2 | 95.9
NCc1cnnc([N+](=O)[O-])c1 + water (O) -> NCc1ccnnc1 + nitric acid (O[N+](=O)[O-]): reverse of the nitration of the aromatic ring with nitric acid | 108.6 | 103.3
NC(Cl)c1ccnnc1 + hydrogen chloride (Cl) -> NCc1ccnnc1 + chlorine (ClCl): reverse of the chlorination of a saturated carbon | 137.3 | 132.9